Computed positions (Å), molecules relaxed and distorted. Atoms in the order of the SMILES, hydrogens last

**CS[C@@H]1O[C@H]1NC(C)=O**

Relaxed:
Positions:
C1 -3.098 2.469 -0.317
S2 -2.174 1.635 0.989
C3 -0.897 0.948 -0.017
O4 -1.196 -0.220 -0.804
C5 -0.315 -0.346 0.312
N6 1.035 -0.633 0.032
C7 1.639 -1.778 0.496
C8 3.057 -1.981 0.028
O9 1.086 -2.539 1.260
H10 -3.964 2.929 0.152
H11 -3.431 1.747 -1.057
H12 -2.494 3.243 -0.785
H13 -0.286 1.674 -0.546
H14 -0.694 -0.926 1.141
H15 1.494 -0.101 -0.686
H16 3.288 -1.426 -0.880
H17 3.732 -1.654 0.818
H18 3.217 -3.041 -0.137

2.740 eV higher:
Positions:
C1 -3.165 2.451 -0.281
S2 -2.144 1.715 0.986
C3 -0.935 0.852 -0.068
O4 -1.220 -0.253 -0.844
C5 -0.259 -0.329 0.269
N6 1.097 -0.502 -0.157
C7 1.655 -1.717 0.558
C8 2.998 -1.954 0.000
O9 1.049 -2.471 1.327
H10 -4.003 3.062 0.144
H11 -3.479 1.731 -1.001
H12 -2.660 3.311 -0.846
H13 -0.398 1.627 -0.540
H14 -0.718 -0.934 1.065
H15 1.595 -0.103 -0.682
H16 3.287 -1.537 -0.830
H17 3.648 -1.580 0.803
H18 3.193 -3.026 -0.011

**OC[C@@H]1C=C1c1ccc(Cl)cc1**

Relaxed:
Positions:
O1 -0.810 -2.136 -2.013
C2 0.567 -1.829 -2.240
C3 0.725 -0.340 -2.126
C4 1.957 0.269 -1.510
C5 0.884 0.292 -0.776
C6 0.162 0.611 0.430
C7 -1.159 0.183 0.573
C8 -1.873 0.474 1.729
C9 -1.255 1.195 2.740
Cl10 -2.136 1.561 4.184
C11 0.062 1.627 2.623
C12 0.767 1.333 1.466
H13 -0.951 -3.062 -2.213
H14 1.200 -2.318 -1.494
H15 0.869 -2.173 -3.235
H16 0.192 0.214 -2.896
H17 2.994 0.504 -1.656
H18 -1.610 -0.393 -0.224
H19 -2.894 0.144 1.850
H20 0.519 2.182 3.428
H21 1.791 1.661 1.360

0.435 eV higher:
Positions:
O1 -0.778 -2.144 -2.037
C2 0.533 -1.857 -2.254
C3 0.710 -0.329 -2.141
C4 1.956 0.280 -1.537
C5 0.858 0.292 -0.753
C6 0.153 0.624 0.431
C7 -1.157 0.188 0.592
C8 -1.879 0.489 1.759
C9 -1.258 1.199 2.732
Cl10 -2.145 1.577 4.172
C11 0.081 1.596 2.608
C12 0.785 1.357 1.459
H13 -0.952 -3.059 -2.242
H14 1.173 -2.297 -1.495
H15 0.842 -2.155 -3.225
H16 0.197 0.190 -2.902
H17 3.005 0.518 -1.660
H18 -1.605 -0.404 -0.252
H19 -2.860 0.107 1.812
H20 0.544 2.193 3.403
H21 1.755 1.658 1.362